# Conformers of CN[C@H]1C[C@@]2(C)C[C@]3(C(=O)OC)CC[C@]23[C@H](C)[C@H]1B(O)O, calculated (gas phase, atoms numbered as in the SMILES, hydrogens last, ±0.004 eV)

| conformer | shape | energy above the lowest (eV) |
| --- | --- | --- |
| 1 | C1-N2-C3-C4 69°; C7-C8-C9-O10 22°; C8-C9-O11-C12 -174°; C16-C18-B19-O20 42°; C18-B19-O20-H46 179° | 0.000 |
| 2 | C1-N2-C3-C4 159°; C7-C8-C9-O10 -157°; C8-C9-O11-C12 175°; C16-C18-B19-O20 -116°; C18-B19-O20-H46 -3° | 0.070 |
| 3 | C1-N2-C3-C4 65°; C7-C8-C9-O10 23°; C8-C9-O11-C12 -175°; C16-C18-B19-O20 -150°; C18-B19-O20-H46 -175° | 0.097 |
| 4 | C1-N2-C3-C4 67°; C7-C8-C9-O10 22°; C8-C9-O11-C12 -174°; C16-C18-B19-O20 30°; C18-B19-O20-H46 177° | 0.101 |
| 5 | C1-N2-C3-C4 -44°; C7-C8-C9-O10 -151°; C8-C9-O11-C12 175°; C16-C18-B19-O20 -150°; C18-B19-O20-H46 -175° | 0.178 |